Computed isomers (gas phase, 298.15 K, ±0.2 kcal/mol)

C13H17F:

isomer: enthalpy above the lowest of these (kcal/mol)
Cc1ccc([C@@H]2CC[C@H](F)CC2)cc1: 0.0
Cc1ccc([C@@H]2CC[C@@H](F)CC2)cc1: 0.1

C6H11NO2:

CC/N=C/COC(C)=O: 0.0
CC/N=C\COC(C)=O: 3.7